Bond lengths and angles (calculated, isolated molecules, atoms numbered as in the SMILES, hydrogens last)

C=C(C)[C@@H]1CC[C@@H]1CC(=O)O

bond: length (Å)
C1=C2: 1.336
C2-C3: 1.501
C2-C4: 1.497
C4-C5: 1.542
C5-C6: 1.544
C6-C7: 1.546
C7-C8: 1.515
C8-C9: 1.502
C9=O10: 1.204
C9-O11: 1.349
C7-C4: 1.569

angle: value (degrees)
C1-C2-C3: 121.8
C1-C2-C4: 122.9
C3-C2-C4: 115.3
C2-C4-C5: 122.4
C2-C4-C7: 120.3
C5-C4-C7: 88.1
C4-C5-C6: 88.3
C5-C6-C7: 88.8
C6-C7-C8: 111.5
C6-C7-C4: 87.3
C8-C7-C4: 114.1
C7-C8-C9: 113.4
C8-C9-O10: 125.9
C8-C9-O11: 111.8

C=C(C)[C@@H]1CC[C@H]1Cc1ccccc1

bond: length (Å)
C1=C2: 1.334
C2-C3: 1.501
C2-C4: 1.496
C4-C5: 1.553
C5-C6: 1.542
C6-C7: 1.544
C7-C8: 1.522
C8-C9: 1.503
C9:C10: 1.396
C10:C11: 1.390
C11:C12: 1.391
C12:C13: 1.390
C13:C14: 1.391
C7-C4: 1.548
C14:C9: 1.394

angle: value (degrees)
C1-C2-C3: 121.9
C1-C2-C4: 123.7
C3-C2-C4: 114.4
C2-C4-C5: 117.4
C2-C4-C7: 122.6
C5-C4-C7: 88.1
C4-C5-C6: 88.2
C5-C6-C7: 88.7
C6-C7-C8: 117.7
C6-C7-C4: 88.3
C8-C7-C4: 119.4
C7-C8-C9: 112.5
C8-C9-C10: 120.5
C8-C9-C14: 120.9

C=C(C)[C@@H]1CC[C@H]1O

bond: length (Å)
C1=C2: 1.335
C2-C3: 1.500
C2-C4: 1.494
C4-C5: 1.544
C5-C6: 1.546
C6-C7: 1.539
C7-O8: 1.409
C7-C4: 1.538

angle: value (degrees)
C1-C2-C3: 122.4
C1-C2-C4: 122.6
C3-C2-C4: 115.1
C2-C4-C5: 122.3
C2-C4-C7: 118.8
C5-C4-C7: 87.6
C4-C5-C6: 88.2
C5-C6-C7: 87.6
C6-C7-O8: 119.5
C6-C7-C4: 88.6
O8-C7-C4: 114.5

C=C(C)[C@@H]1CC[C@H]1P(C)C

bond: length (Å)
C1=C2: 1.337
C2-C3: 1.501
C2-C4: 1.496
C4-C5: 1.550
C5-C6: 1.542
C6-C7: 1.548
C7-P8: 1.831
P8-C9: 1.838
P8-C10: 1.838
C7-C4: 1.557

angle: value (degrees)
C1-C2-C3: 121.4
C1-C2-C4: 120.6
C3-C2-C4: 118.0
C2-C4-C5: 120.2
C2-C4-C7: 120.6
C5-C4-C7: 87.6
C4-C5-C6: 88.3
C5-C6-C7: 88.2
C6-C7-P8: 118.4
C6-C7-C4: 87.9
P8-C7-C4: 117.5
C7-P8-C9: 99.0
C7-P8-C10: 99.1
C9-P8-C10: 99.5

C=C(C)[C@@H]1CC[C@@H]1[Si](C)(C)C

bond: length (Å)
C1=C2: 1.335
C2-C3: 1.501
C2-C4: 1.496
C4-C5: 1.539
C5-C6: 1.542
C6-C7: 1.559
C7-Si8: 1.882
Si8-C9: 1.871
Si8-C10: 1.872
Si8-C11: 1.871
C7-C4: 1.568

angle: value (degrees)
C1-C2-C3: 122.0
C1-C2-C4: 123.3
C3-C2-C4: 114.8
C2-C4-C5: 122.4
C2-C4-C7: 120.5
C5-C4-C7: 88.5
C4-C5-C6: 88.5
C5-C6-C7: 88.7
C6-C7-Si8: 112.4
C6-C7-C4: 86.8
Si8-C7-C4: 120.4
C7-Si8-C9: 112.4
C7-Si8-C10: 105.8
C7-Si8-C11: 112.4

C=C(C)[C@@H]1CC[C@H]1c1ccc(Cl)cc1

bond: length (Å)
C1=C2: 1.335
C2-C3: 1.501
C2-C4: 1.493
C4-C5: 1.541
C5-C6: 1.543
C6-C7: 1.548
C7-C8: 1.495
C8:C9: 1.397
C9:C10: 1.388
C10:C11: 1.389
C11-Cl12: 1.732
C11:C13: 1.387
C13:C14: 1.391
C7-C4: 1.562
C14:C8: 1.394

angle: value (degrees)
C1-C2-C3: 122.3
C1-C2-C4: 122.5
C3-C2-C4: 115.2
C2-C4-C5: 122.0
C2-C4-C7: 118.2
C5-C4-C7: 88.1
C4-C5-C6: 88.1
C5-C6-C7: 88.5
C6-C7-C8: 120.3
C6-C7-C4: 87.2
C8-C7-C4: 120.1
C7-C8-C9: 121.2
C7-C8-C14: 120.7
C9-C8-C14: 118.1